Bond strengths (calculated, gas phase, 298.15 K, from a machine-learned potential, ±1.8 kJ/mol):

C=CCC=CC(C)C:

bond	radicals formed	bond dissociation enthalpy (kJ/mol)
C-C	C=CCC=C[CH]C + [CH3] (methyl radical)	311.6
C-H	C=C[CH]C=CC(C)C + [H] (hydrogen atom)	315.0
C-H	C=CCC=C[C](C)C + [H] (hydrogen atom)	348.7
C-C	[CH]=C (vinyl radical) + [CH2]C=CC(C)C	359.2
C-C	[CH2]C=C (allyl radical) + [CH]=CC(C)C	360.4
C-C	[CH]=CCC=C + C[CH]C (isopropyl radical)	416.2
C-H	[CH2]C(C)C=CCC=C + [H] (hydrogen atom)	426.3
C-H	C=[C]CC=CC(C)C + [H] (hydrogen atom)	451.4
C-H	C=CCC=[C]C(C)C + [H] (hydrogen atom)	454.3
C-H	C=CC[C]=CC(C)C + [H] (hydrogen atom)	454.3
C-H	[CH]=CCC=CC(C)C + [H] (hydrogen atom)	466.6

C=CCC=CC=O:

bond	radicals formed	bond dissociation enthalpy (kJ/mol)
C-H	C=C[CH]C=CC=O + [H] (hydrogen atom)	307.9
C-C	[CH]=C (vinyl radical) + [CH2]C=CC=O	349.1
C-C	[CH2]C=C (allyl radical) + [CH]=CC=O	368.2
C-H	C=CCC=C[C]=O + [H] (hydrogen atom)	377.8
C-C	[CH]=CCC=C + [CH]=O (formyl radical)	410.5
C-H	C=[C]CC=CC=O + [H] (hydrogen atom)	453.9
C-H	C=CC[C]=CC=O + [H] (hydrogen atom)	455.2
C-H	[CH]=CCC=CC=O + [H] (hydrogen atom)	466.1
C-H	C=CCC=[C]C=O + [H] (hydrogen atom)	472.9

C=CCC=CCN:

bond	radicals formed	bond dissociation enthalpy (kJ/mol)
C-N	[CH2]C=CCC=C + [NH2] (amino radical)	296.6
C-H	C=C[CH]C=CCN + [H] (hydrogen atom)	323.4
C-H	C=CCC=C[CH]N + [H] (hydrogen atom)	325.0
C-C	[CH]=C (vinyl radical) + [CH2]C=CCN	358.7
C-C	[CH2]C=C (allyl radical) + [CH]=CCN	361.1
C-C	[CH]=CCC=C + [CH2]N	392.2
N-H	C=CCC=CC[NH] + [H] (hydrogen atom)	420.3
C-H	C=[C]CC=CCN + [H] (hydrogen atom)	451.9
C-H	C=CC[C]=CCN + [H] (hydrogen atom)	455.1
C-H	C=CCC=[C]CN + [H] (hydrogen atom)	455.9
C-H	[CH]=CCC=CCN + [H] (hydrogen atom)	465.2

C=CCC=CNC(C)=O:

bond	radicals formed	bond dissociation enthalpy (kJ/mol)
C-H	C=C[CH]C=CNC(C)=O + [H] (hydrogen atom)	319.7
C-N	C=CCC=C[NH] + C[C]=O (acetyl radical)	341.7
C-C	[CH]=C (vinyl radical) + [CH2]C=CNC(C)=O	350.5
C-C	[CH2]C=C (allyl radical) + [CH]=CNC(C)=O	366.7
C-C	C=CCC=CN[C]=O + [CH3] (methyl radical)	373.5
N-H	C=CCC=C[N]C(C)=O + [H] (hydrogen atom)	392.2
C-H	[CH2]C(=O)NC=CCC=C + [H] (hydrogen atom)	409.6
C-H	C=[C]CC=CNC(C)=O + [H] (hydrogen atom)	450.3
C-H	C=CC[C]=CNC(C)=O + [H] (hydrogen atom)	462.5
C-N	[CH]=CCC=C + CC([NH])=O	462.7
C-H	[CH]=CCC=CNC(C)=O + [H] (hydrogen atom)	463.5
C-H	C=CCC=[C]NC(C)=O + [H] (hydrogen atom)	463.9

C=CCC=COC(C)=O:

bond	radicals formed	bond dissociation enthalpy (kJ/mol)
C-O	C=CCC=C[O] + C[C]=O (acetyl radical)	307.5
C-H	C=C[CH]C=COC(C)=O + [H] (hydrogen atom)	320.8
C-C	[CH]=C (vinyl radical) + [CH2]C=COC(C)=O	353.8
C-C	[CH2]C=C (allyl radical) + [CH]=COC(C)=O	371.1
C-C	C=CCC=CO[C]=O + [CH3] (methyl radical)	395.3
C-H	[CH2]C(=O)OC=CCC=C + [H] (hydrogen atom)	411.1
C-O	[CH]=CCC=C + CC([O])=O	420.1
C-H	C=[C]CC=COC(C)=O + [H] (hydrogen atom)	451.9
C-H	C=CC[C]=COC(C)=O + [H] (hydrogen atom)	465.8
C-H	[CH]=CCC=COC(C)=O + [H] (hydrogen atom)	466.1
C-H	C=CCC=[C]OC(C)=O + [H] (hydrogen atom)	473.2

C=CCC=CSC:

bond	radicals formed	bond dissociation enthalpy (kJ/mol)
C-S	C=CCC=C[S] + [CH3] (methyl radical)	278.0
C-H	C=C[CH]C=CSC + [H] (hydrogen atom)	308.1
C-C	[CH]=C (vinyl radical) + [CH2]C=CSC	345.3
C-S	[CH]=CCC=C + C[S]	356.7
C-C	[CH2]C=C (allyl radical) + [CH]=CSC	362.3
C-H	[CH2]SC=CCC=C + [H] (hydrogen atom)	392.7
C-H	C=CCC=[C]SC + [H] (hydrogen atom)	431.7
C-H	C=[C]CC=CSC + [H] (hydrogen atom)	450.7
C-H	C=CC[C]=CSC + [H] (hydrogen atom)	452.6
C-H	[CH]=CCC=CSC + [H] (hydrogen atom)	466.4

C=CCC=O:

bond	radicals formed	bond dissociation enthalpy (kJ/mol)
C-C	[CH2]C=C (allyl radical) + [CH]=O (formyl radical)	285.1
C-H	C=C[CH]C=O + [H] (hydrogen atom)	333.6
C-H	C=CC[C]=O + [H] (hydrogen atom)	371.7
C-C	[CH]=C (vinyl radical) + [CH2]C=O	388.1
C-H	C=[C]CC=O + [H] (hydrogen atom)	453.4
C-H	[CH]=CCC=O + [H] (hydrogen atom)	464.3

C=CCCC(C)=O:

bond	radicals formed	bond dissociation enthalpy (kJ/mol)
C-C	[CH2]C=C (allyl radical) + [CH2]C(C)=O	291.1
C-C	[CH2]CC=C + C[C]=O (acetyl radical)	351.6
C-C	C=CCC[C]=O + [CH3] (methyl radical)	353.6
C-H	C=C[CH]CC(C)=O + [H] (hydrogen atom)	359.1
C-H	C=CC[CH]C(C)=O + [H] (hydrogen atom)	386.0
C-H	[CH2]C(=O)CCC=C + [H] (hydrogen atom)	403.6
C-C	[CH]=C (vinyl radical) + [CH2]CC(C)=O	420.0
C-H	C=[C]CCC(C)=O + [H] (hydrogen atom)	451.5
C-H	[CH]=CCCC(C)=O + [H] (hydrogen atom)	463.6